Acidities of C=Cc1ccc(O)nc1, computed (gas phase, 298.15 K, ±0.5 kcal/mol)

ion formed,atom,deprotonation enthalpy (kcal/mol)
C=Cc1ccc([O-])nc1,O,342.7